Calculated conformers (isolated molecules, atoms numbered as in the SMILES, hydrogens last, ±0.1 kcal/mol)

CC(C)[C@@H]1CN[C@@]2(C(C)C)[C@@H](N(C)C)[C@H](C(N)=O)C[C@@H]12:

| conformer | shape | ΔE (kcal/mol) |
| --- | --- | --- |
| 1 | C1-C2-C4-C5 -68°; N6-C7-C8-C9 -171°; C7-C11-N12-C13 -67°; C11-C15-C16-N17 147°; C15-C16-N17-H47 7°; hydrogen bond N6-H···N12 2.11 Å | 0.00 |
| 2 | C1-C2-C4-C5 -70°; N6-C7-C8-C9 -171°; C7-C11-N12-C13 -68°; C11-C15-C16-N17 -45°; C15-C16-N17-H47 -4°; hydrogen bond N6-H···N12 2.11 Å | 1.72 |
| 3 | C1-C2-C4-C5 -68°; N6-C7-C8-C9 -172°; C7-C11-N12-C13 -140°; C11-C15-C16-N17 130°; C15-C16-N17-H47 -6° | 1.88 |
| 4 | C1-C2-C4-C5 175°; N6-C7-C8-C9 -174°; C7-C11-N12-C13 169°; C11-C15-C16-N17 149°; C15-C16-N17-H47 8°; hydrogen bond N6-H···N12 2.10 Å | 2.00 |
| 5 | C1-C2-C4-C5 65°; N6-C7-C8-C9 -173°; C7-C11-N12-C13 73°; C11-C15-C16-N17 38°; C15-C16-N17-H47 -10°; hydrogen bond N17-H···N12 2.02 Å | 2.77 |

CC(C)[C@@H]1CN[C@@]2(C(C)C)[C@@H]1C[C@@H](C(N)=O)[C@@H]2N(C)C:

| conformer | shape | ΔE (kcal/mol) |
| --- | --- | --- |
| 1 | C1-C2-C4-C5 -180°; N6-C7-C8-C9 -177°; C12-C13-C14-N15 72°; C13-C14-N15-H43 17°; C13-C17-N18-C19 162° | 0.00 |
| 2 | C1-C2-C4-C5 176°; N6-C7-C8-C9 165°; C12-C13-C14-N15 -62°; C13-C14-N15-H43 178°; C13-C17-N18-C19 -46°; hydrogen bond N6-H···O16 2.11 Å | 1.39 |
| 3 | C1-C2-C4-C5 -179°; N6-C7-C8-C9 76°; C12-C13-C14-N15 128°; C13-C14-N15-H43 14°; C13-C17-N18-C19 -56°; hydrogen bond N15-H···N18 1.99 Å | 2.73 |
| 4 | C1-C2-C4-C5 62°; N6-C7-C8-C9 65°; C12-C13-C14-N15 63°; C13-C14-N15-H43 174°; C13-C17-N18-C19 73°; hydrogen bond N15-H···N6 2.01 Å | 2.80 |
| 5 | C1-C2-C4-C5 53°; N6-C7-C8-C9 -176°; C12-C13-C14-N15 70°; C13-C14-N15-H43 176°; C13-C17-N18-C19 162° | 3.45 |

CC(C)[C@@H]1CN[C@@]2(C(C)C)[C@@H]1C[C@H](C(N)=O)[C@@H]2N(C)C:

| conformer | shape | ΔE (kcal/mol) |
| --- | --- | --- |
| 1 | C1-C2-C4-C5 -64°; N6-C7-C8-C9 -59°; C12-C13-C14-N15 8°; C13-C14-N15-H43 7°; C13-C17-N18-C19 -42° | 0.00 |
| 2 | C1-C2-C4-C5 163°; N6-C7-C8-C9 -58°; C12-C13-C14-N15 153°; C13-C14-N15-H43 7°; C13-C17-N18-C19 82° | 2.51 |
| 3 | C1-C2-C4-C5 -180°; N6-C7-C8-C9 -172°; C12-C13-C14-N15 3°; C13-C14-N15-H43 -177°; C13-C17-N18-C19 166° | 2.78 |
| 4 | C1-C2-C4-C5 -63°; N6-C7-C8-C9 -61°; C12-C13-C14-N15 7°; C13-C14-N15-H43 -14°; C13-C17-N18-C19 -93° | 3.11 |
| 5 | C1-C2-C4-C5 174°; N6-C7-C8-C9 150°; C12-C13-C14-N15 157°; C13-C14-N15-H43 176°; C13-C17-N18-C19 -41° | 3.86 |

CC(C)[C@@H]1CN[C@@]2(C(C)C)[C@@H]1C[C@H](C(N)=O)[C@H]2N(C)C:

| conformer | shape | ΔE (kcal/mol) |
| --- | --- | --- |
| 1 | C1-C2-C4-C5 173°; N6-C7-C8-C9 -170°; C12-C13-C14-N15 124°; C13-C14-N15-H43 177°; C13-C17-N18-C19 40° | 0.00 |
| 2 | C1-C2-C4-C5 177°; N6-C7-C8-C9 65°; C12-C13-C14-N15 121°; C13-C14-N15-H43 9°; C13-C17-N18-C19 39° | 1.49 |
| 3 | C1-C2-C4-C5 -58°; N6-C7-C8-C9 65°; C12-C13-C14-N15 97°; C13-C14-N15-H43 7°; C13-C17-N18-C19 -77° | 2.72 |
| 4 | C1-C2-C4-C5 -59°; N6-C7-C8-C9 -56°; C12-C13-C14-N15 175°; C13-C14-N15-H43 -5°; C13-C17-N18-C19 59° | 2.73 |
| 5 | C1-C2-C4-C5 -57°; N6-C7-C8-C9 67°; C12-C13-C14-N15 100°; C13-C14-N15-H43 179°; C13-C17-N18-C19 61° | 3.74 |

CC(C)[C@@H]1CN[C@@]2(NCc3nccnn3)[C@]3(O)C[C@@H](O)CC[C@@]132:

| conformer | shape | ΔE (kcal/mol) |
| --- | --- | --- |
| 1 | C1-C2-C4-C5 -68°; N6-C7-N8-C9 -54°; C7-N8-C9-C10 66°; N8-C9-C10-N11 55°; C7-C16-O17-H40 159° | 0.00 |
| 2 | C1-C2-C4-C5 -169°; N6-C7-N8-C9 -47°; C7-N8-C9-C10 71°; N8-C9-C10-N11 -134°; C7-C16-O17-H40 -103° | 0.30 |
| 3 | C1-C2-C4-C5 -76°; N6-C7-N8-C9 -75°; C7-N8-C9-C10 64°; N8-C9-C10-N11 46°; C7-C16-O17-H40 0°; hydrogen bond O17-H···N6 1.98 Å | 1.13 |
| 4 | C1-C2-C4-C5 -67°; N6-C7-N8-C9 -54°; C7-N8-C9-C10 160°; N8-C9-C10-N11 161°; C7-C16-O17-H40 -97°; hydrogen bond O20-H···O17 2.10 Å | 1.36 |
| 5 | C1-C2-C4-C5 -72°; N6-C7-N8-C9 58°; C7-N8-C9-C10 -71°; N8-C9-C10-N11 128°; C7-C16-O17-H40 157° | 2.30 |

CC(C)[C@@H]1CN[C@@H]2CC[C@@]21NS(=O)(=O)c1ccccc1:

| conformer | shape | ΔE (kcal/mol) |
| --- | --- | --- |
| 1 | C1-C2-C4-C5 -60°; C9-C10-N11-S12 163°; C10-N11-S12-O13 -15°; N11-S12-C15-C16 -112° | 0.00 |
| 2 | C1-C2-C4-C5 176°; C9-C10-N11-S12 47°; C10-N11-S12-O13 154°; N11-S12-C15-C16 124° | 1.67 |
| 3 | C1-C2-C4-C5 174°; C9-C10-N11-S12 176°; C10-N11-S12-O13 64°; N11-S12-C15-C16 103° | 1.71 |
| 4 | C1-C2-C4-C5 176°; C9-C10-N11-S12 65°; C10-N11-S12-O13 -161°; N11-S12-C15-C16 48° | 1.71 |
| 5 | C1-C2-C4-C5 -63°; C9-C10-N11-S12 141°; C10-N11-S12-O13 -55°; N11-S12-C15-C16 -103° | 1.99 |